Deprotonation enthalpies of c1n[nH]c2c1CCCO2 (computed, isolated molecules, 298.15 K, ±2 kJ/mol)

ion formed: atom | deprotonation enthalpy (kJ/mol)
c1n[n-]c2c1CCCO2: N | 1479.1